Conformers of N#CC/C(O)=C\OC(F)(F)F, calculated (gas phase, atoms numbered as in the SMILES, hydrogens last, from a machine-learned potential, ±0.4 kJ/mol)

conformer	shape	energy above the lowest (kJ/mol)
1	C2-C3-C4-O5 47°; C3-C4-O5-H14 -39°; C4-C6-O7-C8 138°; C6-O7-C8-F9 -61°	0.00
2	C2-C3-C4-O5 -64°; C3-C4-O5-H14 177°; C4-C6-O7-C8 -112°; C6-O7-C8-F9 -176°	1.47
3	C2-C3-C4-O5 64°; C3-C4-O5-H14 -176°; C4-C6-O7-C8 124°; C6-O7-C8-F9 59°	1.69